# Enthalpies of isomers of C5H6N4O2, calculated (gas phase, 298.15 K, ±0.5 kcal/mol)

isomer	ΔH relative to the lowest isomer listed (kcal/mol)
CCc1cnc([N+](=O)[O-])nn1	34.0
CNc1ccnc([N+](=O)[O-])n1	2.0
N[C@@H](c1ccncn1)[N+](=O)[O-]	0.0